## Reaction enthalpies from bond strengths, computed (gas phase, 298.15 K, bond dissociation enthalpies in kcal/mol, from a machine-learned potential, ±0.5 kcal/mol)

CCCc1cccc(CC)c1 + S -> CCS + CCCc1ccccc1; broken C-C in CCCc1cccc(CC)c1 102.0, S-H in S 90.9; formed C-S in CCS 74.3, C-H in CCCc1ccccc1 112.4; ΔH 192.9 - 186.7 = 6.2 kcal/mol